# Tautomeric equilibria (computed, gas phase, 298.15 K, machine-learned potential, ±0.02 eV)

tautomer A            tautomer B            ΔH (A to B) (eV)  ΔG (A to B) (eV)  B at equilibrium (%)
C#CC1CCC(=O)C(CC)C1   C#CC1CC=C(O)C(CC)C1   0.459             0.450             <1
C#CC1CCC(=O)C(CC)C1   C#CC1CCC(O)=C(CC)C1   0.400             0.378             <1
Nc1cccc(NC(=O)CBr)c1  Nc1cccc(NC(O)=CBr)c1  1.005             1.007             <1
Nc1cccc(NC(=O)CBr)c1  Nc1cccc(N=C(O)CBr)c1  0.552             0.564             <1